Computed electron affinities of radicals (isolated molecules, 298.15 K, ±0.019 eV):

radical                   anion                      electron affinity (eV)
[O]CC1COC(F)C1            [O-]CC1COC(F)C1            2.316
[O]C1COC(F)C1             [O-]C1COC(F)C1             2.357
OC1CC([S])CO1             OC1CC([S-])CO1             2.399
[O]CC1COC(Br)C1           [O-]CC1COC(Br)C1           2.475
[O]C1CC(F)CO1             [O-]C1CC(F)CO1             2.576
[O]C1CC(Cl)CO1            [O-]C1CC(Cl)CO1            2.678
[O]C1CC(Br)CO1            [O-]C1CC(Br)CO1            2.719
[O]C1COC(O)C1             [O-]C1COC(O)C1             2.738
[O]CC1CC(O)CO1            [O-]CC1CC(O)CO1            2.791
[O]C1COC(CO)C1            [O-]C1COC(CO)C1            2.823
[O]C1CC(O)CO1             [O-]C1CC(O)CO1             2.840
[O]C1CC([N+](=O)[O-])CO1  O=[N+]([O-])C1COC([O-])C1  2.939